## Conformers, computed (gas phase, atoms numbered as in the SMILES, hydrogens last, ±0.4 kJ/mol)

### CC(=O)/C=C\C(=O)OCCl

conformer  shape                                                                     relative energy (kJ/mol)
1          C1-C2-C4-C5 -81°; C4-C5-C6-O7 -1°; C5-C6-O8-C9 -178°; C6-O8-C9-Cl10 84°   0.0
2          C1-C2-C4-C5 83°; C4-C5-C6-O7 -172°; C5-C6-O8-C9 -175°; C6-O8-C9-Cl10 85°  2.8
3          C1-C2-C4-C5 84°; C4-C5-C6-O7 -3°; C5-C6-O8-C9 -179°; C6-O8-C9-Cl10 -180°  7.6
4          C1-C2-C4-C5 164°; C4-C5-C6-O7 112°; C5-C6-O8-C9 173°; C6-O8-C9-Cl10 179°  10.3

### CC(=O)/C=C/C(=O)OCN

conformer  shape                                                                                           relative energy (kJ/mol)
1          C1-C2-C4-C5 -178°; C4-C5-C6-O7 1°; C5-C6-O8-C9 180°; C6-O8-C9-N10 -178°; O8-C9-N10-H18 -61°     0.0
2          C1-C2-C4-C5 0°; C4-C5-C6-O7 0°; C5-C6-O8-C9 -180°; C6-O8-C9-N10 -180°; O8-C9-N10-H18 61°        0.1
3          C1-C2-C4-C5 0°; C4-C5-C6-O7 178°; C5-C6-O8-C9 -180°; C6-O8-C9-N10 176°; O8-C9-N10-H18 61°       0.3
4          C1-C2-C4-C5 -178°; C4-C5-C6-O7 -180°; C5-C6-O8-C9 -180°; C6-O8-C9-N10 -179°; O8-C9-N10-H18 62°  3.7
5          C1-C2-C4-C5 0°; C4-C5-C6-O7 0°; C5-C6-O8-C9 180°; C6-O8-C9-N10 179°; O8-C9-N10-H18 -115°        13.2

### CC(=O)/C=C\C(=O)OCN

conformer  shape                                                                                         relative energy (kJ/mol)
1          C1-C2-C4-C5 82°; C4-C5-C6-O7 -1°; C5-C6-O8-C9 -180°; C6-O8-C9-N10 179°; O8-C9-N10-H18 61°     0.0
2          C1-C2-C4-C5 164°; C4-C5-C6-O7 114°; C5-C6-O8-C9 170°; C6-O8-C9-N10 -158°; O8-C9-N10-H18 -60°  4.2

### CC(=O)/C=C/C(=O)OC[S@@](C)=O

conformer  shape                                                                                       relative energy (kJ/mol)
1          C1-C2-C4-C5 0°; C4-C5-C6-O7 0°; C5-C6-O8-C9 -180°; C6-O8-C9-S10 105°; O8-C9-S10-C11 -54°    0.0
2          C1-C2-C4-C5 -1°; C4-C5-C6-O7 -1°; C5-C6-O8-C9 179°; C6-O8-C9-S10 -85°; O8-C9-S10-C11 171°   0.8
3          C1-C2-C4-C5 177°; C4-C5-C6-O7 -2°; C5-C6-O8-C9 180°; C6-O8-C9-S10 104°; O8-C9-S10-C11 -53°  1.5
4          C1-C2-C4-C5 0°; C4-C5-C6-O7 -1°; C5-C6-O8-C9 180°; C6-O8-C9-S10 88°; O8-C9-S10-C11 65°      2.1
5          C1-C2-C4-C5 1°; C4-C5-C6-O7 -179°; C5-C6-O8-C9 -179°; C6-O8-C9-S10 89°; O8-C9-S10-C11 64°   2.2

### CC(=O)/C=C/C(=O)OC[N+](=O)[O-]

conformer  shape                                                                                        relative energy (kJ/mol)
1          C1-C2-C4-C5 178°; C4-C5-C6-O7 -1°; C5-C6-O8-C9 -177°; C6-O8-C9-N10 79°; O8-C9-N10-O11 177°   0.0
2          C1-C2-C4-C5 1°; C4-C5-C6-O7 1°; C5-C6-O8-C9 -176°; C6-O8-C9-N10 79°; O8-C9-N10-O11 176°      0.5
3          C1-C2-C4-C5 180°; C4-C5-C6-O7 -172°; C5-C6-O8-C9 -174°; C6-O8-C9-N10 80°; O8-C9-N10-O11 -4°  2.6

### CC(=O)/C=C\C(=O)OC[N+](=O)[O-]

conformer  shape                                                                                         relative energy (kJ/mol)
1          C1-C2-C4-C5 79°; C4-C5-C6-O7 6°; C5-C6-O8-C9 176°; C6-O8-C9-N10 -78°; O8-C9-N10-O11 4°        0.0
2          C1-C2-C4-C5 -83°; C4-C5-C6-O7 172°; C5-C6-O8-C9 176°; C6-O8-C9-N10 -80°; O8-C9-N10-O11 -180°  1.3
3          C1-C2-C4-C5 81°; C4-C5-C6-O7 0°; C5-C6-O8-C9 -176°; C6-O8-C9-N10 80°; O8-C9-N10-O11 -4°       3.7